Bond dissociation enthalpy by substituent (calculated, isolated molecules, 298.15 K, machine-learned potential, ±0.6 kcal/mol)

substituent: molecule, product, bond dissociation enthalpy (kcal/mol)
cyclobutyl: CC(CC1CCC1)OC(=O)CB(O)O, CC([O])CC1CCC1 + O=[C]CB(O)O, 103.2
chloromethyl: CC(CCCl)OC(=O)CB(O)O, CC([O])CCCl + O=[C]CB(O)O, 101.5
H: CC(C)OC(=O)CB(O)O, CC(C)[O] + O=[C]CB(O)O, 103.2
dimethylamino: CC(CN(C)C)OC(=O)CB(O)O, CC([O])CN(C)C + O=[C]CB(O)O, 100.1
ethynyl: C#CCC(C)OC(=O)CB(O)O, C#CCC(C)[O] + O=[C]CB(O)O, 102.4
phenoxy: CC(COc1ccccc1)OC(=O)CB(O)O, CC([O])COc1ccccc1 + O=[C]CB(O)O, 103.5
acetamido: CC(=O)NCC(C)OC(=O)CB(O)O, CC(=O)NCC(C)[O] + O=[C]CB(O)O, 101.7
mercapto: CC(CS)OC(=O)CB(O)O, CC([O])CS + O=[C]CB(O)O, 101.7